Bonds broken and formed (calculated, isolated molecules, 298.15 K, bond dissociation enthalpies in kJ/mol, ±2 kJ/mol)

CC(=O)CC(C)CO + water (O) → acetic acid (CC(=O)O) + CC(C)CO; broken C-C in CC(=O)CC(C)CO 356.4, O-H in water (O) 496.4; formed C-O in acetic acid (CC(=O)O) 457.5, C-H in CC(C)CO 424.8; ΔH 852.8 - 882.3 = -29.5 kJ/mol

CC(=O)CC(O)CO + hydrogen peroxide (OO) → methanol (CO) + O=C(O)CC(O)CO; broken C-C in CC(=O)CC(O)CO 360.7, O-O in hydrogen peroxide (OO) 209.5; formed C-O in methanol (CO) 384.1, C-O in O=C(O)CC(O)CO 461.7; ΔH 570.2 - 845.8 = -275.6 kJ/mol

CC(=O)OCC(C)CO + chlorine (ClCl) → CC(=O)OCCl + CC(Cl)CO; broken C-C in CC(=O)OCC(C)CO 383.4, Cl-Cl in chlorine (ClCl) 242.0; formed C-Cl in CC(=O)OCCl 338.4, C-Cl in CC(Cl)CO 363.4; ΔH 625.4 - 701.8 = -76.4 kJ/mol

CC(=O)OCCCO + bromine (BrBr) → CC(=O)OBr + OCCCBr; broken O-C in CC(=O)OCCCO 386.6, Br-Br in bromine (BrBr) 192.5; formed O-Br in CC(=O)OBr 177.8, C-Br in OCCCBr 301.8; ΔH 579.1 - 479.6 = 99.5 kJ/mol

CC(C#N)CO + methane (C) → methanol (CO) + CC(C)C#N; broken O-C in CC(C#N)CO 401.9, C-H in methane (C) 438.0; formed O-C in methanol (CO) 384.1, C-H in CC(C)C#N 431.6; ΔH 839.9 - 815.7 = 24.2 kJ/mol

CC(C)CC(S)CO + hydrogen chloride (Cl) → CC(C)CCl + OCCS; broken C-C in CC(C)CC(S)CO 350.5, Cl-H in hydrogen chloride (Cl) 431.1; formed C-Cl in CC(C)CCl 357.7, C-H in OCCS 394.8; ΔH 781.6 - 752.5 = 29.1 kJ/mol

CC(C=O)CO + hydrogen peroxide (OO) → water (O) + O=CC(CO)CO; broken H-C in CC(C=O)CO 424.8, O-O in hydrogen peroxide (OO) 209.5; formed H-O in water (O) 496.4, C-O in O=CC(CO)CO 401.8; ΔH 634.3 - 898.2 = -263.9 kJ/mol

CC(CO)C(F)(F)F + chloromethane (CCl) → methanol (CO) + CC(CCl)C(F)(F)F; broken O-C in CC(CO)C(F)(F)F 395.3, C-Cl in chloromethane (CCl) 349.7; formed O-C in methanol (CO) 384.1, C-Cl in CC(CCl)C(F)(F)F 351.9; ΔH 745.0 - 736.0 = 9.0 kJ/mol